Calculated bonds broken and formed (gas phase, 298.15 K, bond dissociation enthalpies in kJ/mol, ±2 kJ/mol):

CNS(=O)(=O)CN(C)C + F (hydrogen fluoride) -> CF (fluoromethane) + CN(C)CS(N)(=O)=O: ΔH 34 kJ/mol
  broken: C-N in CNS(=O)(=O)CN(C)C 370, F-H in F (hydrogen fluoride) 570
  formed: C-F in CF (fluoromethane) 461, N-H in CN(C)CS(N)(=O)=O 445

CNS(=O)(=O)C[N+](=O)[O-] + OO (hydrogen peroxide) -> O=[N+]([O-])CS(=O)(=O)O + CNO: ΔH -113 kJ/mol
  broken: S-N in CNS(=O)(=O)C[N+](=O)[O-] 329, O-O in OO (hydrogen peroxide) 210
  formed: S-O in O=[N+]([O-])CS(=O)(=O)O 388, N-O in CNO 264